Conformers of C[C@@H]1S[C@@H](C(=O)Nc2ccncn2)C[C@H]1Cl (computed, gas phase, atoms numbered as in the SMILES, hydrogens last, ±0.004 eV)

conformer,shape,energy above the lowest (eV)
1,S3-C4-C5-O6 -160°; C4-C5-N7-C8 175°; C5-N7-C8-C9 1°,0.000
2,S3-C4-C5-O6 177°; C4-C5-N7-C8 179°; C5-N7-C8-C9 5°,0.008
3,S3-C4-C5-O6 95°; C4-C5-N7-C8 175°; C5-N7-C8-C9 1°,0.054